Computed acidities (isolated molecules, 298.15 K, ±1.8 kJ/mol)

**OC1C2C=CC12**

ion formed	atom	deprotonation enthalpy (kJ/mol)
[O-]C1C2C=CC12	O	1496

**CSCCC#N**

ion formed	atom	deprotonation enthalpy (kJ/mol)
CSC[CH-]C#N	C	1518